# Conformers, calculated (gas phase, atoms numbered as in the SMILES, hydrogens last, machine-learned potential, ±0.004 eV)

## CN(C)[C@@H]1CCSC[C@@H](CO)c2ccoc21

conformer,shape,relative energy (eV)
1,C1-N2-C4-C5 -175°; C8-C9-C10-O11 -176°; C9-C10-O11-H33 -57°,0.000
2,C1-N2-C4-C5 59°; C8-C9-C10-O11 -177°; C9-C10-O11-H33 -55°,0.030
3,C1-N2-C4-C5 58°; C8-C9-C10-O11 -62°; C9-C10-O11-H33 171°,0.043
4,C1-N2-C4-C5 -175°; C8-C9-C10-O11 -174°; C9-C10-O11-H33 55°,0.058
5,C1-N2-C4-C5 -175°; C8-C9-C10-O11 64°; C9-C10-O11-H33 82°,0.070

## CN(C)[C@@H]1CCSC[C@H](CO)c2ccoc21

conformer,shape,relative energy (eV)
1,C1-N2-C4-C5 -56°; C8-C9-C10-O11 64°; C9-C10-O11-H33 -178°,0.000
2,C1-N2-C4-C5 -173°; C8-C9-C10-O11 -55°; C9-C10-O11-H33 174°,0.035
3,C1-N2-C4-C5 48°; C8-C9-C10-O11 176°; C9-C10-O11-H33 51°,0.059
4,C1-N2-C4-C5 48°; C8-C9-C10-O11 66°; C9-C10-O11-H33 -83°,0.124
5,C1-N2-C4-C5 48°; C8-C9-C10-O11 -51°; C9-C10-O11-H33 -93°,0.173

## CN(C)[C@@H]1CCSCC[C@H]1/N=N/c1cccnc1

conformer,shape,relative energy (eV)
1,C1-N2-C4-C5 60°; C9-C10-N11-N12 -118°; N11-N12-C13-C14 6°,0.000
2,C1-N2-C4-C5 52°; C9-C10-N11-N12 -108°; N11-N12-C13-C14 -157°,0.029
3,C1-N2-C4-C5 -70°; C9-C10-N11-N12 -115°; N11-N12-C13-C14 16°,0.036
4,C1-N2-C4-C5 70°; C9-C10-N11-N12 -98°; N11-N12-C13-C14 -1°,0.068
5,C1-N2-C4-C5 -156°; C9-C10-N11-N12 -111°; N11-N12-C13-C14 172°,0.074

## CN(C)[C@@H]1CCSCN(C#N)C1

conformer,shape,relative energy (eV)
1,C1-N2-C4-C5 -156°,0.000
2,C1-N2-C4-C5 77°,0.014
3,C1-N2-C4-C5 49°,0.061
4,C1-N2-C4-C5 -163°,0.094
5,C1-N2-C4-C5 65°,0.115

## CN(C)[C@@H]1CCSCSC1

conformer,shape,relative energy (eV)
1,C1-N2-C4-C5 68°,0.000
2,C1-N2-C4-C5 -65°,0.039
3,C1-N2-C4-C5 178°,0.049
4,C1-N2-C4-C5 52°,0.079
5,C1-N2-C4-C5 -164°,0.080

## CN(C)[C@@H]1CCc2cc(Cl)ccc2OC1

conformer,shape,relative energy (eV)
1,C1-N2-C4-C5 -75°,0.000
2,C1-N2-C4-C5 74°,0.021
3,C1-N2-C4-C5 -65°,0.034
4,C1-N2-C4-C5 -157°,0.041
5,C1-N2-C4-C5 -63°,0.054